**Conformers, computed (gas phase, atoms numbered as in the SMILES, hydrogens last, from a machine-learned potential, ±0.1 kcal/mol)**

CC(=O)/C=C\C(=O)OCCC(=O)O:

conformer,shape,energy above the lowest (kcal/mol)
1,C1-C2-C4-C5 -103°; C4-C5-C6-O7 26°; C5-C6-O8-C9 167°; C6-O8-C9-C10 -89°; O8-C9-C10-C11 64°; hydrogen bond O13-H···O3 2.03 Å,0.00
2,C1-C2-C4-C5 81°; C4-C5-C6-O7 0°; C5-C6-O8-C9 179°; C6-O8-C9-C10 -176°; O8-C9-C10-C11 70°,0.77
3,C1-C2-C4-C5 -82°; C4-C5-C6-O7 1°; C5-C6-O8-C9 180°; C6-O8-C9-C10 81°; O8-C9-C10-C11 67°,0.89
4,C1-C2-C4-C5 158°; C4-C5-C6-O7 -75°; C5-C6-O8-C9 -178°; C6-O8-C9-C10 80°; O8-C9-C10-C11 66°; hydrogen bond O13-H···O3 1.86 Å,1.10
5,C1-C2-C4-C5 -83°; C4-C5-C6-O7 4°; C5-C6-O8-C9 179°; C6-O8-C9-C10 -180°; O8-C9-C10-C11 180°,1.39

COC1=NOCC1:

conformer,shape,energy above the lowest (kcal/mol)
1,C1-O2-C3-N4 -1°,0.00
2,C1-O2-C3-N4 156°,6.32

NC/C(=N\O)c1ccc(N)cc1:

conformer,shape,energy above the lowest (kcal/mol)
1,H13-N1-C2-C3 -61°; N1-C2-C3-N4 75°; C3-N4-O5-H17 179°; C2-C3-C6-C7 15°; C8-C9-N10-H20 -26°,0.00
2,H13-N1-C2-C3 -58°; N1-C2-C3-N4 74°; C3-N4-O5-H17 177°; C2-C3-C6-C7 148°; C8-C9-N10-H20 -157°,0.38
3,H13-N1-C2-C3 69°; N1-C2-C3-N4 -73°; C3-N4-O5-H17 -177°; C2-C3-C6-C7 32°; C8-C9-N10-H20 -157°,1.48
4,H13-N1-C2-C3 63°; N1-C2-C3-N4 120°; C3-N4-O5-H17 -180°; C2-C3-C6-C7 -27°; C8-C9-N10-H20 158°,1.98
5,H13-N1-C2-C3 -59°; N1-C2-C3-N4 -179°; C3-N4-O5-H17 -180°; C2-C3-C6-C7 -90°; C8-C9-N10-H20 -27°,3.83

O=C(O)C/C=C/C=C/CO:

conformer,shape,energy above the lowest (kcal/mol)
1,O1-C2-O3-H11 0°; O1-C2-C4-C5 12°; C2-C4-C5-C6 127°; C5-C6-C7-C8 179°; C7-C8-C9-O10 119°,0.00
2,O1-C2-O3-H11 0°; O1-C2-C4-C5 -12°; C2-C4-C5-C6 -128°; C5-C6-C7-C8 -178°; C7-C8-C9-O10 122°,0.03
3,O1-C2-O3-H11 0°; O1-C2-C4-C5 11°; C2-C4-C5-C6 128°; C5-C6-C7-C8 179°; C7-C8-C9-O10 5°,0.45
4,O1-C2-O3-H11 1°; O1-C2-C4-C5 -121°; C2-C4-C5-C6 116°; C5-C6-C7-C8 179°; C7-C8-C9-O10 -7°,0.79
5,O1-C2-O3-H11 0°; O1-C2-C4-C5 12°; C2-C4-C5-C6 127°; C5-C6-C7-C8 179°; C7-C8-C9-O10 -2°,0.98